Computed geometry (isolated molecules, Å, at the energy minimum)

9
C3H3BrN2
N 0.5647 1.2337 -0.3282
H -0.3002 -1.9616 -0.4837
C -0.1084 -0.9250 -0.2851
Br 1.4764 -0.2007 -2.5925
C -0.1439 1.0154 0.7562
N -0.5731 -0.2700 0.8306
C 0.5853 0.0308 -0.9716
H -0.3709 1.7471 1.5107
H -1.1298 -0.6696 1.5635

Structure: Brc1c[nH]cn1